Conformers, calculated (isolated molecules, atoms numbered as in the SMILES, hydrogens last, machine-learned potential, ±0.1 kcal/mol)

COCCC(=O)NCN(C)C

conformer: shape | ΔE (kcal/mol)
1: C1-O2-C3-C4 174°; O2-C3-C4-C5 -66°; C3-C4-C5-O6 -61°; C4-C5-N7-C8 -171°; C5-N7-C8-N9 105° | 0.00
2: C1-O2-C3-C4 -179°; O2-C3-C4-C5 -70°; C3-C4-C5-O6 -146°; C4-C5-N7-C8 175°; C5-N7-C8-N9 -106°; hydrogen bond N7-H···O2 2.02 Å | 0.02
3: C1-O2-C3-C4 77°; O2-C3-C4-C5 68°; C3-C4-C5-O6 143°; C4-C5-N7-C8 177°; C5-N7-C8-N9 -97°; hydrogen bond N7-H···O2 2.00 Å | 0.19
4: C1-O2-C3-C4 173°; O2-C3-C4-C5 -67°; C3-C4-C5-O6 -57°; C4-C5-N7-C8 179°; C5-N7-C8-N9 -111° | 1.03
5: C1-O2-C3-C4 -177°; O2-C3-C4-C5 73°; C3-C4-C5-O6 122°; C4-C5-N7-C8 169°; C5-N7-C8-N9 -87°; hydrogen bond N7-H···O2 2.08 Å | 1.11

COCCC(=O)NC[N+](=O)[O-]

1: C1-O2-C3-C4 172°; O2-C3-C4-C5 -73°; C3-C4-C5-O6 -122°; C4-C5-N7-C8 -165°; C5-N7-C8-N9 77°; hydrogen bond N7-H···O2 1.99 Å | 0.00
2: C1-O2-C3-C4 -180°; O2-C3-C4-C5 -70°; C3-C4-C5-O6 -145°; C4-C5-N7-C8 169°; C5-N7-C8-N9 -79°; hydrogen bond N7-H···O2 2.01 Å | 1.25
3: C1-O2-C3-C4 81°; O2-C3-C4-C5 70°; C3-C4-C5-O6 134°; C4-C5-N7-C8 167°; C5-N7-C8-N9 -76°; hydrogen bond N7-H···O2 1.98 Å | 1.92
4: C1-O2-C3-C4 -174°; O2-C3-C4-C5 68°; C3-C4-C5-O6 45°; C4-C5-N7-C8 -169°; C5-N7-C8-N9 80° | 2.93
5: C1-O2-C3-C4 -179°; O2-C3-C4-C5 -179°; C3-C4-C5-O6 -4°; C4-C5-N7-C8 169°; C5-N7-C8-N9 -77° | 3.53

COCCC(=O)NC[SiH3]

1: C1-O2-C3-C4 177°; O2-C3-C4-C5 -72°; C3-C4-C5-O6 -133°; C4-C5-N7-C8 -176°; C5-N7-C8-Si9 103°; hydrogen bond N7-H···O2 2.02 Å | 0.00
2: C1-O2-C3-C4 180°; O2-C3-C4-C5 71°; C3-C4-C5-O6 143°; C4-C5-N7-C8 -177°; C5-N7-C8-Si9 117°; hydrogen bond N7-H···O2 2.01 Å | 0.14
3: C1-O2-C3-C4 -180°; O2-C3-C4-C5 -70°; C3-C4-C5-O6 -145°; C4-C5-N7-C8 176°; C5-N7-C8-Si9 -88°; hydrogen bond N7-H···O2 2.01 Å | 0.15
4: C1-O2-C3-C4 71°; O2-C3-C4-C5 62°; C3-C4-C5-O6 156°; C4-C5-N7-C8 -175°; C5-N7-C8-Si9 100°; hydrogen bond N7-H···O2 1.98 Å | 1.14
5: C1-O2-C3-C4 -175°; O2-C3-C4-C5 66°; C3-C4-C5-O6 66°; C4-C5-N7-C8 174°; C5-N7-C8-Si9 149° | 1.21

COCCC(=O)NCc1ccccc1

1: C1-O2-C3-C4 170°; O2-C3-C4-C5 -75°; C3-C4-C5-O6 -121°; C4-C5-N7-C8 -167°; C5-N7-C8-C9 87°; hydrogen bond N7-H···O2 2.05 Å | 0.00
2: C1-O2-C3-C4 178°; O2-C3-C4-C5 -72°; C3-C4-C5-O6 -138°; C4-C5-N7-C8 179°; C5-N7-C8-C9 -160°; hydrogen bond N7-H···O2 2.03 Å | 1.11
3: C1-O2-C3-C4 69°; O2-C3-C4-C5 61°; C3-C4-C5-O6 160°; C4-C5-N7-C8 -174°; C5-N7-C8-C9 92°; hydrogen bond N7-H···O2 1.99 Å | 1.19
4: C1-O2-C3-C4 -172°; O2-C3-C4-C5 69°; C3-C4-C5-O6 47°; C4-C5-N7-C8 -177°; C5-N7-C8-C9 90° | 1.64
5: C1-O2-C3-C4 -179°; O2-C3-C4-C5 180°; C3-C4-C5-O6 -9°; C4-C5-N7-C8 172°; C5-N7-C8-C9 -88° | 2.30

COCCC(=O)NCc1ccncc1

1: C1-O2-C3-C4 -174°; O2-C3-C4-C5 74°; C3-C4-C5-O6 123°; C4-C5-N7-C8 171°; C5-N7-C8-C9 -88°; hydrogen bond N7-H···O2 2.04 Å | 0.00
2: C1-O2-C3-C4 -69°; O2-C3-C4-C5 -61°; C3-C4-C5-O6 -159°; C4-C5-N7-C8 175°; C5-N7-C8-C9 -90°; hydrogen bond N7-H···O2 1.97 Å | 1.23
3: C1-O2-C3-C4 -179°; O2-C3-C4-C5 -69°; C3-C4-C5-O6 -147°; C4-C5-N7-C8 174°; C5-N7-C8-C9 -76°; hydrogen bond N7-H···O2 2.01 Å | 1.26
4: C1-O2-C3-C4 177°; O2-C3-C4-C5 -71°; C3-C4-C5-O6 -141°; C4-C5-N7-C8 179°; C5-N7-C8-C9 -180°; hydrogen bond N7-H···O2 2.01 Å | 1.42

COCCNC(=O)C[C@H]1CO1

1: C1-O2-C3-C4 -177°; O2-C3-C4-N5 64°; C3-C4-N5-C6 -115°; C4-N5-C6-O7 -10°; N5-C6-C8-C9 -56°; hydrogen bond N5-H···O11 2.07 Å | 0.00
2: C1-O2-C3-C4 -179°; O2-C3-C4-N5 61°; C3-C4-N5-C6 105°; C4-N5-C6-O7 6°; N5-C6-C8-C9 -129° | 0.46
3: C1-O2-C3-C4 -177°; O2-C3-C4-N5 61°; C3-C4-N5-C6 98°; C4-N5-C6-O7 8°; N5-C6-C8-C9 -138° | 0.47
4: C1-O2-C3-C4 179°; O2-C3-C4-N5 -58°; C3-C4-N5-C6 -137°; C4-N5-C6-O7 2°; N5-C6-C8-C9 -139° | 0.50